Geometry, calculated (isolated molecules, Å, at the energy minimum)

31
C11H18O2
H -0.11 -2.77 1.71
C 0.82 -1.48 0.26
H -3.16 2.75 0.39
H -0.99 2.38 -1.73
C 1.45 -2.69 -0.45
C 1.85 -0.92 1.23
O -1.10 -1.80 -2.06
H 2.15 -1.69 1.94
C -0.63 -0.74 -1.77
H -0.26 3.32 1.21
C -2.29 3.31 0.72
H 1.46 -0.07 1.80
H 0.76 -3.12 -1.17
C -0.32 1.53 -1.79
H -0.49 0.83 1.58
H 2.36 -2.40 -0.98
H 2.75 -0.58 0.70
C -1.11 2.72 0.88
H -1.15 -2.38 0.34
C -0.41 -1.97 1.02
C 0.51 -0.42 -0.81
H 0.49 1.75 -2.49
H 1.39 -0.37 -1.46
C -0.84 1.27 0.65
H 1.12 1.58 -0.18
H -0.87 -1.19 1.62
H -1.77 0.76 0.39
C 0.20 1.05 -0.44
H 1.71 -3.45 0.28
H -2.43 4.37 0.90
O -1.08 0.42 -2.32

Structure: C=CC[C@@H]1COC(=O)[C@@H]1C(C)(C)C

31
C11H18O2
H 1.38 2.57 0.30
H 3.70 -2.11 0.60
C -0.53 -1.12 -0.36
H -0.88 -1.35 0.64
H -0.00 1.48 2.78
H 0.86 -1.96 -1.78
C 0.29 2.65 0.38
C 2.91 -2.03 -0.14
H 1.40 -2.58 1.19
C -1.71 -1.08 -1.34
C -0.34 1.28 0.66
H -2.10 2.18 1.52
H -0.08 3.09 -0.54
O -1.40 -0.06 -2.29
O -0.00 1.66 -2.49
H -1.83 -2.01 -1.88
H -0.02 -3.15 -0.84
C 0.49 -2.19 -0.78
H -0.23 -0.19 2.27
C -1.85 1.44 0.76
C 1.64 -2.29 0.17
H -2.65 -0.82 -0.85
H -2.28 1.78 -0.19
H 1.30 0.64 1.93
H 0.07 3.33 1.21
H 3.19 -1.73 -1.14
C 0.06 0.29 -0.47
H -2.34 0.50 1.04
H 1.15 0.26 -0.49
C 0.22 0.76 1.98
C -0.41 0.75 -1.84

Structure: C=CC[C@@H]1COC(=O)[C@H]1C(C)(C)C